Calculated reaction enthalpies from bond strengths (isolated molecules, 298.15 K, bond dissociation enthalpies in kJ/mol, ±1.9 kJ/mol)

NC(=O)CC(=NO)c1ccc(Cl)cc1 + C → CC(=O)CC(=NO)c1ccc(Cl)cc1 + N: ΔH 56.4 kJ/mol
  broken: C-N in NC(=O)CC(=NO)c1ccc(Cl)cc1 426.7, C-H in C 438.0
  formed: C-C in CC(=O)CC(=NO)c1ccc(Cl)cc1 359.7, N-H in N 448.6

NC(=O)CC=NO + OO → NC(=O)CO + OC=NO: ΔH -247.3 kJ/mol
  broken: C-C in NC(=O)CC=NO 395.3, O-O in OO 209.5
  formed: C-O in NC(=O)CO 385.9, C-O in OC=NO 466.2

NCC(F)=NO + O → NCO + ON=CF: ΔH 53.1 kJ/mol
  broken: C-C in NCC(F)=NO 408.8, O-H in O 496.4
  formed: C-O in NCO 386.6, C-H in ON=CF 465.5

NCC(O)=NO + C → CCN + OC=NO: ΔH 36.5 kJ/mol
  broken: C-C in NCC(O)=NO 420.2, C-H in C 438.0
  formed: C-C in CCN 345.1, C-H in OC=NO 476.6

NCCC=NO + BrBr → NCBr + ON=CCBr: ΔH -36.6 kJ/mol
  broken: C-C in NCCC=NO 286.3, Br-Br in BrBr 192.5
  formed: C-Br in NCBr 285.1, C-Br in ON=CCBr 230.3